**Computed reaction enthalpies from bond strengths (isolated molecules, 298.15 K, bond dissociation enthalpies in kJ/mol, ±1.9 kJ/mol)**

Nc1nc(O)co1 + hydrogen chloride, Cl → NCl + Oc1cocn1: ΔH 160 kJ/mol
  broken: N-C in Nc1nc(O)co1 484, Cl-H in hydrogen chloride, Cl 431
  formed: N-Cl in NCl 256, C-H in Oc1cocn1 499